**Bonds broken and formed, calculated (gas phase, 298.15 K, bond dissociation enthalpies in kJ/mol, machine-learned potential, ±1.8 kJ/mol)**

CC(Br)CO + CCl -> C + CC(Br)C(O)Cl: ΔH -33.7 kJ/mol
  broken: H-C in CC(Br)CO 390.2, C-Cl in CCl 349.7
  formed: H-C in C 438.0, C-Cl in CC(Br)C(O)Cl 335.6